**Computed isomers (isolated molecules, 298.15 K)**

**C12H13FO2 (±0.011 eV)**

isomer	enthalpy above the lowest of these (eV)
COc1ccc([C@H]2CC[C@@H](F)C2=O)cc1	0.000
COc1ccc([C@H]2CC[C@H](F)C2=O)cc1	0.007

**C8H9NS (±0.009 eV)**

isomer	enthalpy above the lowest of these (eV)
S[C@H]1C[C@H]1c1ccncc1	0.000
S[C@H]1C[C@@H]1c1ccncc1	0.001

**C14H15NO (±0.011 eV)**

isomer	enthalpy above the lowest of these (eV)
C#CC[C@H](C=C)OC/C=C/c1ccncc1	0.000
C#CC[C@H](C=C)OC/C=C\c1ccncc1	0.065

**C14H17BrO2 (±0.012 eV)**

isomer	enthalpy above the lowest of these (eV)
CC(=O)c1ccc2c(c1)CC[C@H](Br)C[C@H](O)C2	0.000
CC(=O)c1ccc2c(c1)CC[C@H](Br)C[C@@H](O)C2	0.011

**C9H9ClO (±0.02 eV)**

isomer	enthalpy above the lowest of these (eV)
ClC/C=C\Oc1ccccc1	0.000
C=COCc1ccc(Cl)cc1	0.054
C=C(/C=C/c1ccco1)CCl	0.535

**C13H15ClN4O2 (±0.013 eV)**

isomer	enthalpy above the lowest of these (eV)
N[C@]1(Cc2ccccc2O)Cc2[nH]nnc2O[C@@H](Cl)C1	0.000
N[C@]1(Cc2ccccc2O)Cc2[nH]nnc2O[C@H](Cl)C1	0.054

**C19H32S (±0.013 eV)**

isomer	enthalpy above the lowest of these (eV)
C[C@H]1C[C@H]2C[C@H](CCC[C@@H]3CC[C@@H]4CSCC[C@@H]34)[C@H]2C1	0.000
C[C@H]1C[C@H]2C[C@H](CCC[C@@H]3CC[C@@H]4CSCC[C@H]34)[C@H]2C1	0.051
C[C@H]1C[C@H]2C[C@@H](CCC[C@H]3CC[C@@H]4CSCC[C@@H]34)[C@H]2C1	0.083

**C10H12O3S2 (±0.03 eV)**

isomer	enthalpy above the lowest of these (eV)
CSc1ccc(C(C)=O)c(S(C)(=O)=O)c1	0.000
OCSc1ccccc1O[C@H]1CCOS1	1.078